**Torsional energies (calculated, gas phase, the rest relaxed at each angle, atoms numbered as in the SMILES, hydrogens last, ±0.1 kcal/mol)**

**C#CCc1c[nH]c2ccccc12**

| C2-C3-C4-C5 angle (degrees) | energy (kcal/mol) |
| --- | --- |
| 0 | 0.0 |
| 60 | 1.9 |
| 120 | 0.8 |
| 180 | 3.5 |
| 240 | 0.8 |
| 300 | 1.9 |

**C=C(c1ccco1)[C@@H]1CO1**

| C1-C2-C3-C4 angle (degrees) | energy (kcal/mol) |
| --- | --- |
| 0 | 1.2 |
| 60 | 2.8 |
| 120 | 3.9 |
| 180 | 0.0 |
| 240 | 3.7 |
| 300 | 2.9 |

**C=C(C)c1ccc[nH]1**

| C1-C2-C4-C5 angle (degrees) | energy (kcal/mol) |
| --- | --- |
| 0 | 1.3 |
| 60 | 3.4 |
| 120 | 3.0 |
| 180 | 0.0 |
| 240 | 3.0 |
| 300 | 3.4 |